# Isomers, computed (isolated molecules, 298.15 K)

## C13H17NO2 (±1.1 kJ/mol)

isomer	ΔH relative to the lowest isomer listed (kJ/mol)
C/N=C(\CC(C)=O)Cc1ccc(OC)cc1	0
C/N=C(/CC(C)=O)Cc1ccc(OC)cc1	0

## C12H18N2 (±3 kJ/mol)

isomer	ΔH relative to the lowest isomer listed (kJ/mol)
CN(C)c1c(CN)cccc1C1CC1	129
CN(C)c1ccc(CN)cc1C1CC1	119
CN(C)c1ccccc1NC1CCC1	98
CC(C)(C)[C@H]1CCc2cnncc2C1	37
CN(c1ccncc1)C1CCCCC1	0

## C11H15F (±0.9 kJ/mol)

isomer	ΔH relative to the lowest isomer listed (kJ/mol)
FC/C=C/C=C\C=C/C1CCC1	12
FC/C=C/C=C\C=C\C1CCC1	6
FC/C=C/C=C/C=C\C1CCC1	6
FC/C=C/C=C/C=C/C1CCC1	0

## C13H20ClFN2O (±1.2 kJ/mol)

isomer	ΔH relative to the lowest isomer listed (kJ/mol)
C=C[C@]12[C@H](CC[C@](F)(Cl)[C@]1(NC)C(N)=O)C[C@@H]2C	19
C=C[C@]12[C@H](CC[C@@](F)(Cl)[C@]1(NC)C(N)=O)C[C@@H]2C	17
C=C[C@]12[C@H](CC[C@](F)(Cl)[C@@]1(NC)C(N)=O)C[C@H]2C	1
C=C[C@]12[C@H](CC[C@@](F)(Cl)[C@@]1(NC)C(N)=O)C[C@H]2C	0

## C4H7NO (±0.7 kJ/mol)

isomer	ΔH relative to the lowest isomer listed (kJ/mol)
O/N=C\C1CC1	1
O/N=C/C1CC1	0

## C13H21ClN6O4 (±4 kJ/mol)

isomer	ΔH relative to the lowest isomer listed (kJ/mol)
CC[C@H]1CN[C@@](CN)(C(=O)OC)[C@H](NC(=O)c2nnno2)C[C@@H]1Cl	37
CN[C@H]1C[C@@](COC(=O)CN(C)C)(C(=O)Oc2nnc(Cl)[nH]2)CN1	0

## C7H8O5 (±0.9 kJ/mol)

isomer	ΔH relative to the lowest isomer listed (kJ/mol)
CC(=O)[C@H]1C[C@H](C(=O)O)OC1=O	1
CC(=O)[C@H]1C[C@@H](C(=O)O)OC1=O	0

## C4H10BNO3 (±0.8 kJ/mol)

isomer	ΔH relative to the lowest isomer listed (kJ/mol)
C/N=C(\CB(O)O)OC	2
C/N=C(/CB(O)O)OC	0